# Enthalpies of isomers of C10H14ClO2PS, calculated (isolated molecules, 298.15 K, machine-learned potential, ±1 kJ/mol)

{"isomer": "CP(C)[C@@]1(Cl)[C@@H](C(=O)O)[C@H]2[C@@H]3CCS[C@]231", "relative_enthalpy_kj_per_mol": 1.3}
{"isomer": "CP(C)[C@@]1(Cl)[C@@H](C(=O)O)[C@@H]2[C@H]3CCS[C@@]231", "relative_enthalpy_kj_per_mol": 0.0}